## Bond lengths and angles of CP(C)C1=C[C@@H]1CCl (calculated, isolated molecules, atoms numbered as in the SMILES, hydrogens last)

bond: length (Å)
- C1-P2: 1.835
- P2-C3: 1.835
- P2-C4: 1.781
- C4=C5: 1.304
- C5-C6: 1.495
- C6-C7: 1.500
- C7-Cl8: 1.798
- C6-C4: 1.514

angle: value (degrees)
- C1-P2-C3: 100.7
- C1-P2-C4: 99.3
- C3-P2-C4: 99.6
- P2-C4-C5: 152.0
- P2-C4-C6: 142.9
- C5-C4-C6: 63.5
- C4-C5-C6: 65.1
- C5-C6-C7: 120.1
- C5-C6-C4: 51.4
- C7-C6-C4: 120.0
- C6-C7-Cl8: 111.2